Computed electron affinities of radicals (isolated molecules, 298.15 K, ±2 kJ/mol):

radical	anion	electron affinity (kJ/mol)
CC[C](C#N)CCC(C)=O	CC[C-](C#N)CCC(C)=O	135.3
CC(=O)[C](O)Cl	CC(=O)[C-](O)Cl	157.4
CCC(C#N)C[CH]C(C)=O	CCC(C#N)C[CH-]C(C)=O	216.1
[CH2]C(=O)CCC(C#N)CC	[CH2-]C(=O)CCC(C#N)CC	216.3
[CH2]C(=O)C(O)Cl	[CH2-]C(=O)C(O)Cl	259.5
[NH]C(=O)c1cccc(CCC2CC2)c1	[NH-]C(=O)c1cccc(CCC2CC2)c1	293.3